Computed dissociation curves (isolated molecules, molecules kept rigid in the shapes that they have in contact, zero with the same shapes far apart, ±0.1 kcal/mol):

CC#N (acetonitrile) and NC(N)=O (urea), C···N:

distance (Å),interaction energy (kcal/mol)
2.82,-4.3
3.02,-6.4
3.22,-6.9
3.42,-6.6
3.62,-5.9
3.92,-4.8
4.22,-3.8
4.72,-2.5
5.22,-1.7
6.22,-0.9
7.22,-0.5
9.22,-0.2

CC[C@@H](S)Cl and O=c1cc[nH]c(=O)[nH]1 (uracil), S···H:

distance (Å),interaction energy (kcal/mol)
2.12,-3.4
2.32,-5.7
2.52,-6.2
2.72,-5.9
2.92,-5.3
3.22,-4.3
3.52,-3.4
4.02,-2.3
4.52,-1.6
5.52,-0.8
6.52,-0.4
8.52,-0.2

OC[C@@H](Cl)Br and Cl (hydrogen chloride), O···Cl:

distance (Å),interaction energy (kcal/mol)
2.72,-1.9
2.92,-5.4
3.12,-6.2
3.32,-5.8
3.52,-4.9
3.82,-3.6
4.12,-2.5
4.62,-1.3
5.12,-0.7
6.12,-0.2
7.12,-0.1
9.12,0.0